A relaxed molecule, computed positions (pm). Atoms in the order of the SMILES, hydrogens last

26
C10H10N2O4
N -103.9 -477.4 -75.8
C -70.2 -345.2 -52.5
C 29.6 -312.8 40.5
C 66.9 -181.4 59.7
C 6.3 -78.1 -12.7
C 49.1 60.9 12.0
O 135.4 88.0 93.8
C -16.8 173.4 -66.2
C 48.8 305.7 -31.4
C 27.0 336.8 113.4
O -65.7 309.9 181.6
N 139.1 423.5 177.4
O 140.8 430.6 298.2
O 214.3 480.2 99.3
C -93.1 -110.8 -105.1
C -131.1 -242.4 -125.2
H -194.0 -493.4 -117.1
H -82.2 -541.8 -1.9
H 77.4 -391.7 96.8
H 143.5 -155.7 131.6
H -123.4 175.0 -42.5
H -7.8 154.1 -173.0
H 155.3 304.5 -52.3
H 5.1 387.5 -88.9
H -142.3 -33.4 -162.4
H -208.0 -266.3 -197.4

Bonds of each atom but hydrogen, with their lengths:
N1: C2 138.4, H17 100.4, H18 100.4
C2: N1 138.4, C3 140.2, C16 139.9
C3: C2 140.2, C4 137.9, H19 108.1
C4: C3 137.9, C5 139.9, H20 108.2
C5: C4 139.9, C6 147.5, C15 139.6
C6: C5 147.5, O7 122.0, C8 152.0
O7: C6 122.0
C8: C6 152.0, C9 151.7, H21 109.2, H22 108.9
C9: C8 151.7, C10 149.7, H23 108.5, H24 109.1
C10: C9 149.7, O11 118.2, N12 155.5
O11: C10 118.2
N12: C10 155.5, O13 121.0, O14 122.4
O13: N12 121.0
O14: N12 122.4
C15: C5 139.6, C16 138.4, H25 108.1
C16: C2 139.9, C15 138.4, H26 108.2

Double bonds: C6=O7, C10=O11, N12=O13
Aromatic bonds: C2:C3, C2:C16, C3:C4, C4:C5, C5:C15, C15:C16

SMILES: Nc1ccc(C(=O)CCC(=O)[N+](=O)[O-])cc1